## Geometry and vibrations of C=Cc1c[nH]c(C(=O)O)n1, C6H6N2O2 (calculated, isolated molecules, Å, at the energy minimum)

16
C=Cc1c[nH]c(C(=O)O)n1 C6H6N2O2
H -0.018 -0.718 -2.745
C 1.034 -0.961 -0.893
H 2.315 -1.199 1.559
O -2.224 0.810 -2.820
H 1.838 -1.606 -1.197
N -0.421 0.351 0.209
C -0.768 0.258 -1.054
H 0.163 0.613 2.773
C 0.717 -0.413 0.332
C 1.046 -0.009 2.736
C 1.430 -0.577 1.590
N 0.077 -0.522 -1.763
H -2.208 1.568 0.073
C -1.940 0.919 -1.657
H 1.606 -0.158 3.646
O -2.647 1.646 -0.789

Harmonic vibrations (cm^-1): 78, 125, 130, 150, 233, 296, 401, 476, 532, 586, 619, 658, 669, 682, 739, 760, 795, 805, 941, 994, 1008, 1009, 1060, 1106, 1185, 1247, 1323, 1334, 1352, 1422, 1441, 1513, 1550, 1579, 1693, 1834, 3161, 3176, 3259, 3280, 3656, 3679
Zero-point energy: 75.1 kcal/mol
Entropy at 298.15 K (vibrations below 60 cm^-1 counted as 60): 384.9 J/(mol K)
Rotational constants (GHz): 3.090, 0.869, 0.678